Calculated bonds broken and formed (gas phase, 298.15 K, bond dissociation enthalpies in kcal/mol, ±0.6 kcal/mol)

COC(=O)CC(=O)NCC(F)(F)F + O (water) → COC(=O)CC(=O)NO + CC(F)(F)F; broken N-C in COC(=O)CC(=O)NCC(F)(F)F 99.7, O-H in O (water) 118.6; formed N-O in COC(=O)CC(=O)NO 72.7, C-H in CC(F)(F)F 106.1; ΔH 218.3 - 178.8 = 39.5 kcal/mol

CCc1ccc2nc[nH]c2c1 + ClCl (chlorine) → Cl (hydrogen chloride) + CC(Cl)c1ccc2nc[nH]c2c1; broken H-C in CCc1ccc2nc[nH]c2c1 87.3, Cl-Cl in ClCl (chlorine) 57.8; formed H-Cl in Cl (hydrogen chloride) 103.0, C-Cl in CC(Cl)c1ccc2nc[nH]c2c1 72.5; ΔH 145.1 - 175.5 = -30.4 kcal/mol